Bonds broken and formed (computed, isolated molecules, 298.15 K, bond dissociation enthalpies in kJ/mol, ±1.9 kJ/mol)

CN(C)CCCN + OO → O + CN(C)CC(O)CN; broken H-C in CN(C)CCCN 418, O-O in OO 210; formed H-O in O 496, C-O in CN(C)CC(O)CN 415; ΔH 628 - 911 = -283 kJ/mol

CN(C)CCCO + S → OCCS + CN(C)C; broken C-C in CN(C)CCCO 353, S-H in S 380; formed C-S in OCCS 320, C-H in CN(C)C 387; ΔH 733 - 707 = 26 kJ/mol

CN(C)CC[N+](=O)[O-] + CCl → CCN(C)C + O=[N+]([O-])CCl; broken C-C in CN(C)CC[N+](=O)[O-] 344, C-Cl in CCl 350; formed C-C in CCN(C)C 340, C-Cl in O=[N+]([O-])CCl 323; ΔH 694 - 663 = 31 kJ/mol

COCCBr + Cl → ClCCBr + CO; broken C-O in COCCBr 348, Cl-H in Cl 431; formed C-Cl in ClCCBr 343, O-H in CO 438; ΔH 779 - 781 = -2 kJ/mol

COCCC#N + N → N#CCCOCN + [H][H]; broken C-H in COCCC#N 406, N-H in N 449; formed C-N in N#CCCOCN 370, H-H in [H][H] 435; ΔH 855 - 805 = 50 kJ/mol

COCCC(N)=O + S → COCCC(=O)S + N; broken C-N in COCCC(N)=O 420, S-H in S 380; formed C-S in COCCC(=O)S 313, N-H in N 449; ΔH 800 - 762 = 38 kJ/mol